# Conformers, calculated (gas phase, atoms numbered as in the SMILES, hydrogens last, from a machine-learned potential, ±0.1 kcal/mol)

## NCCC(=S)OC[N+](=O)[O-]

conformer	shape	energy above the lowest (kcal/mol)
1	H11-N1-C2-C3 52°; N1-C2-C3-C4 59°; C2-C3-C4-S5 -106°; C3-C4-O6-C7 -173°; C4-O6-C7-N8 79°	0.00
2	H11-N1-C2-C3 -60°; N1-C2-C3-C4 180°; C2-C3-C4-S5 -96°; C3-C4-O6-C7 -173°; C4-O6-C7-N8 79°	1.41
3	H11-N1-C2-C3 60°; N1-C2-C3-C4 -179°; C2-C3-C4-S5 102°; C3-C4-O6-C7 179°; C4-O6-C7-N8 79°	1.81
4	H11-N1-C2-C3 173°; N1-C2-C3-C4 -179°; C2-C3-C4-S5 -100°; C3-C4-O6-C7 -180°; C4-O6-C7-N8 -79°	2.08
5	H11-N1-C2-C3 65°; N1-C2-C3-C4 54°; C2-C3-C4-S5 -123°; C3-C4-O6-C7 -177°; C4-O6-C7-N8 -178°	4.58

## NCCC(=S)OCc1ccc(N)cc1

conformer	shape	energy above the lowest (kcal/mol)
1	H15-N1-C2-C3 -61°; N1-C2-C3-C4 65°; C2-C3-C4-S5 -113°; C3-C4-O6-C7 -169°; C4-O6-C7-C8 84°	0.00
2	H15-N1-C2-C3 64°; N1-C2-C3-C4 71°; C2-C3-C4-S5 99°; C3-C4-O6-C7 176°; C4-O6-C7-C8 -173°	0.08
3	H15-N1-C2-C3 -59°; N1-C2-C3-C4 -179°; C2-C3-C4-S5 -96°; C3-C4-O6-C7 -176°; C4-O6-C7-C8 -180°	0.16
4	H15-N1-C2-C3 66°; N1-C2-C3-C4 58°; C2-C3-C4-S5 76°; C3-C4-O6-C7 172°; C4-O6-C7-C8 -167°	0.27
5	H15-N1-C2-C3 -176°; N1-C2-C3-C4 178°; C2-C3-C4-S5 95°; C3-C4-O6-C7 172°; C4-O6-C7-C8 -84°	0.49

## NCCC(=S)OCc1ccccc1

conformer	shape	energy above the lowest (kcal/mol)
1	H14-N1-C2-C3 -55°; N1-C2-C3-C4 68°; C2-C3-C4-S5 -95°; C3-C4-O6-C7 -176°; C4-O6-C7-C8 -180°	0.00
2	H14-N1-C2-C3 -52°; N1-C2-C3-C4 -58°; C2-C3-C4-S5 -67°; C3-C4-O6-C7 -179°; C4-O6-C7-C8 179°	0.14
3	H14-N1-C2-C3 -59°; N1-C2-C3-C4 -179°; C2-C3-C4-S5 -98°; C3-C4-O6-C7 -176°; C4-O6-C7-C8 179°	0.44
4	H14-N1-C2-C3 69°; N1-C2-C3-C4 178°; C2-C3-C4-S5 92°; C3-C4-O6-C7 171°; C4-O6-C7-C8 -82°	0.72
5	H14-N1-C2-C3 172°; N1-C2-C3-C4 178°; C2-C3-C4-S5 101°; C3-C4-O6-C7 177°; C4-O6-C7-C8 -178°	0.90

## NCCOC(=S)Cc1ccncc1

conformer	shape	energy above the lowest (kcal/mol)
1	H14-N1-C2-C3 -176°; N1-C2-C3-O4 -61°; C2-C3-O4-C5 -84°; C3-O4-C5-S6 -6°; O4-C5-C7-C8 -72°	0.00
2	H14-N1-C2-C3 -54°; N1-C2-C3-O4 63°; C2-C3-O4-C5 -173°; C3-O4-C5-S6 -3°; O4-C5-C7-C8 -69°	0.14
3	H14-N1-C2-C3 177°; N1-C2-C3-O4 66°; C2-C3-O4-C5 -171°; C3-O4-C5-S6 -3°; O4-C5-C7-C8 -62°	0.24
4	H14-N1-C2-C3 178°; N1-C2-C3-O4 66°; C2-C3-O4-C5 -173°; C3-O4-C5-S6 -3°; O4-C5-C7-C8 -65°	0.28
5	H14-N1-C2-C3 -176°; N1-C2-C3-O4 -64°; C2-C3-O4-C5 -175°; C3-O4-C5-S6 -1°; O4-C5-C7-C8 -67°	0.58

## NCOC(=S)CC1CC1

conformer	shape	energy above the lowest (kcal/mol)
1	H10-N1-C2-O3 -58°; N1-C2-O3-C4 -76°; C2-O3-C4-S5 -1°; O3-C4-C6-C7 -75°; C4-C6-C7-C8 -149°	0.00
2	H10-N1-C2-O3 -67°; N1-C2-O3-C4 76°; C2-O3-C4-S5 -1°; O3-C4-C6-C7 -69°; C4-C6-C7-C8 -148°	0.09
3	H10-N1-C2-O3 67°; N1-C2-O3-C4 -75°; C2-O3-C4-S5 -1°; O3-C4-C6-C7 -87°; C4-C6-C7-C8 82°	0.18
4	H10-N1-C2-O3 62°; N1-C2-O3-C4 -179°; C2-O3-C4-S5 -1°; O3-C4-C6-C7 -72°; C4-C6-C7-C8 -149°	1.29
5	H10-N1-C2-O3 -62°; N1-C2-O3-C4 -175°; C2-O3-C4-S5 -2°; O3-C4-C6-C7 -85°; C4-C6-C7-C8 153°	1.52

## NCOC(=S)Cc1cccs1

conformer	shape	energy above the lowest (kcal/mol)
1	H12-N1-C2-O3 -67°; N1-C2-O3-C4 75°; C2-O3-C4-S5 4°; O3-C4-C6-C7 79°; C4-C6-C7-C8 -108°	0.00
2	H12-N1-C2-O3 66°; N1-C2-O3-C4 -77°; C2-O3-C4-S5 3°; O3-C4-C6-C7 73°; C4-C6-C7-C8 88°	0.29
3	H12-N1-C2-O3 -58°; N1-C2-O3-C4 -77°; C2-O3-C4-S5 3°; O3-C4-C6-C7 77°; C4-C6-C7-C8 -99°	0.38
4	H12-N1-C2-O3 -62°; N1-C2-O3-C4 -178°; C2-O3-C4-S5 -2°; O3-C4-C6-C7 -78°; C4-C6-C7-C8 -88°	1.22
5	H12-N1-C2-O3 61°; N1-C2-O3-C4 -177°; C2-O3-C4-S5 -3°; O3-C4-C6-C7 -70°; C4-C6-C7-C8 107°	1.38